Bond dissociation enthalpy by substituent (calculated, isolated molecules, 298.15 K, ±3 kJ/mol)

{"substituent": "chloro", "molecule": "O=CCNS(=O)(=O)c1cccc(Cl)c1", "product": "O=C[CH]NS(=O)(=O)c1cccc(Cl)c1 + [H]", "bond_dissociation_enthalpy_kj_per_mol": 337}
{"substituent": "amino", "molecule": "Nc1cccc(S(=O)(=O)NCC=O)c1", "product": "Nc1cccc(S(=O)(=O)N[CH]C=O)c1 + [H]", "bond_dissociation_enthalpy_kj_per_mol": 338}
{"substituent": "isopropyl", "molecule": "CC(C)c1cccc(S(=O)(=O)NCC=O)c1", "product": "CC(C)c1cccc(S(=O)(=O)N[CH]C=O)c1 + [H]", "bond_dissociation_enthalpy_kj_per_mol": 338}
{"substituent": "aminomethyl", "molecule": "NCc1cccc(S(=O)(=O)NCC=O)c1", "product": "NCc1cccc(S(=O)(=O)N[CH]C=O)c1 + [H]", "bond_dissociation_enthalpy_kj_per_mol": 338}
{"substituent": "tert-butyl", "molecule": "CC(C)(C)c1cccc(S(=O)(=O)NCC=O)c1", "product": "CC(C)(C)c1cccc(S(=O)(=O)N[CH]C=O)c1 + [H]", "bond_dissociation_enthalpy_kj_per_mol": 338}
{"substituent": "acetamido", "molecule": "CC(=O)Nc1cccc(S(=O)(=O)NCC=O)c1", "product": "CC(=O)Nc1cccc(S(=O)(=O)N[CH]C=O)c1 + [H]", "bond_dissociation_enthalpy_kj_per_mol": 339}
{"substituent": "methylthio", "molecule": "CSc1cccc(S(=O)(=O)NCC=O)c1", "product": "CSc1cccc(S(=O)(=O)N[CH]C=O)c1 + [H]", "bond_dissociation_enthalpy_kj_per_mol": 339}
{"substituent": "acetyl", "molecule": "CC(=O)c1cccc(S(=O)(=O)NCC=O)c1", "product": "CC(=O)c1cccc(S(=O)(=O)N[CH]C=O)c1 + [H]", "bond_dissociation_enthalpy_kj_per_mol": 340}